Proton affinities of COC(Cc1ccc(F)cc1)(OC)C1CC1 (calculated, isolated molecules, 298.15 K, machine-learned potential, ±0.6 kcal/mol)

{"ion_formed": "COC(Cc1ccc(F)cc1)([OH+]C)C1CC1", "atom": "O", "proton_affinity_kcal_per_mol": 202.6}